Geometry, calculated (gas phase, Å, at the energy minimum):

25
C10H10N2O3
N 0.216 0.958 3.886
H 1.947 2.502 4.941
H 3.321 1.632 4.211
C -1.722 -1.035 -2.919
C -0.551 0.576 2.928
H -1.585 0.448 3.220
C -1.898 -0.758 -1.571
O 1.532 1.108 3.466
C 0.636 -0.504 -2.691
H 0.870 0.459 1.298
H -2.540 -1.345 -3.549
C -0.169 0.320 1.555
C 0.441 -0.231 -1.349
N -0.252 -1.184 -4.881
C 2.304 1.539 4.579
H 1.284 0.083 -0.751
H -2.882 -0.856 -1.133
C -1.080 -0.071 0.646
O -1.229 -1.516 -5.536
O 0.880 -1.069 -5.327
H 2.260 0.805 5.381
H 1.606 -0.412 -3.153
C -0.453 -0.901 -3.456
C -0.828 -0.353 -0.766
H -2.109 -0.194 0.970
SMILES: CO/N=C\C=C\c1ccc([N+](=O)[O-])cc1

27
C10H12BNO3
H -0.495 1.192 -1.607
H -1.865 -3.308 3.210
O 0.030 -2.578 3.641
H -1.303 -3.402 4.893
H -1.772 -1.374 1.991
H -1.027 1.767 -5.415
H -2.512 3.677 -3.141
H 2.249 2.008 -2.814
C 1.377 0.559 -0.823
C 0.964 -0.251 0.318
H 2.451 0.638 -0.971
C -0.373 -0.463 0.659
C 1.610 -1.614 2.222
C 0.267 -1.812 2.547
H -1.160 -0.022 0.064
C -0.728 -1.234 1.760
H 2.989 -0.695 0.879
O -1.597 3.566 -2.877
B -0.915 2.796 -3.773
C 1.156 1.996 -2.778
N 0.512 2.644 -3.662
H 2.367 -2.069 2.842
C 0.585 1.212 -1.691
C -1.324 -2.787 4.000
O -1.606 2.242 -4.819
H -1.823 -1.842 4.221
C 1.945 -0.845 1.124
SMILES: COc1ccc(/C=C/C=N\B(O)O)cc1

27
C10H12BNO3
O -3.763 0.572 4.344
C 0.294 -0.951 -1.981
H -1.585 1.538 4.631
B -2.904 0.939 3.348
C 4.461 -1.185 -1.713
H 4.313 -1.020 -2.781
H 4.159 -2.202 -1.457
C -0.401 -0.024 -1.206
O 3.749 -0.233 -0.946
H -0.154 1.614 0.172
H 2.301 1.416 0.292
C 0.347 0.840 -0.392
C -1.864 0.037 -1.301
H -1.386 0.206 1.390
H -2.269 -0.157 -2.288
N -3.291 0.796 1.954
H 2.177 -1.805 -2.528
H -4.589 0.249 3.981
H 5.507 -1.045 -1.465
C 1.680 -1.064 -1.921
H -3.799 0.355 -0.546
C -2.744 0.294 -0.314
C -2.412 0.443 1.095
H -0.257 -1.612 -2.637
O -1.694 1.472 3.680
C 1.724 0.745 -0.328
C 2.399 -0.216 -1.083
SMILES: COc1ccc(/C=C\C=N\B(O)O)cc1

35
C14H19NO
H 0.728 -0.705 -1.245
H -1.278 2.311 -0.030
C -1.098 4.385 -5.352
C 0.643 -2.622 3.243
C -1.370 3.316 -1.899
H -0.654 0.603 1.162
H 2.408 -1.604 3.971
H 1.740 -4.454 3.035
C 0.391 -1.283 1.288
H -1.538 3.534 -5.874
C 1.427 -3.624 2.402
C -0.998 2.276 -1.073
H -0.015 2.195 -4.808
H 0.821 -4.033 1.593
C 0.155 0.063 -0.733
H 0.959 -2.003 0.692
C -0.264 1.185 -1.568
H -0.300 -4.142 4.460
C 1.525 -2.100 4.375
C -0.593 -3.301 3.831
H -1.239 -3.671 3.035
C -0.091 -0.112 0.577
H 0.636 0.361 -3.324
N 0.154 -1.438 2.531
C -1.022 3.302 -3.254
H 0.973 -1.382 4.978
H -1.933 4.157 -1.520
H 2.324 -3.176 1.973
O -1.436 4.372 -3.978
H 1.850 -2.923 5.012
H -1.506 5.306 -5.752
C -0.297 2.233 -3.768
C 0.072 1.191 -2.919
H -0.015 4.376 -5.491
H -1.159 -2.590 4.429
SMILES: COc1ccc(/C=C/C=N/C(C)(C)C)cc1

35
C14H19NO
H 2.883 -3.556 0.701
H -1.136 -0.496 0.371
H 2.128 -2.586 -0.566
C 0.757 1.156 1.329
C 0.778 -3.206 1.001
N -0.296 -2.295 0.571
H 1.306 -0.629 2.242
H -2.807 4.869 -4.071
O -1.967 4.495 -2.290
C 0.678 -0.180 1.487
H 1.447 -4.160 2.816
H 0.112 0.566 -1.272
H -0.542 -4.881 0.671
C -1.004 4.096 -0.203
C 0.447 -4.550 0.356
C -0.223 1.543 -0.953
C 0.747 -3.378 2.520
H -0.100 3.658 1.677
C -2.269 4.054 -3.600
H -1.311 5.096 0.067
H 1.407 1.700 2.006
C -1.300 3.629 -1.486
C -0.327 3.286 0.687
C -0.277 -1.033 0.769
H 2.511 -1.859 0.995
C 0.056 1.981 0.341
H 0.440 -4.452 -0.729
H -0.252 -3.672 2.838
H -1.359 3.844 -4.164
H 1.017 -2.465 3.048
H 1.181 -5.306 0.637
H -2.899 3.164 -3.581
C 2.158 -2.765 0.509
H -1.087 1.978 -2.860
C -0.897 2.352 -1.866
SMILES: COc1ccc(/C=C\C=N/C(C)(C)C)cc1